## Conformers (calculated, isolated molecules, atoms numbered as in the SMILES, hydrogens last, from a machine-learned potential, ±0.4 kJ/mol)

### CP(C)/C=C\C=N/c1ccc(N)cc1

{"conformer": "1", "shape": "C1-P2-C4-C5 -139°; C4-C5-C6-N7 -173°; C6-N7-C8-C9 -127°; C10-C11-N12-H26 -156°", "relative_energy_kj_per_mol": 0.00}
{"conformer": "2", "shape": "C1-P2-C4-C5 -160°; C4-C5-C6-N7 -170°; C6-N7-C8-C9 -131°; C10-C11-N12-H26 -27°", "relative_energy_kj_per_mol": 0.42}
{"conformer": "3", "shape": "C1-P2-C4-C5 176°; C4-C5-C6-N7 -168°; C6-N7-C8-C9 53°; C10-C11-N12-H26 27°", "relative_energy_kj_per_mol": 0.44}
{"conformer": "4", "shape": "C1-P2-C4-C5 -139°; C4-C5-C6-N7 -173°; C6-N7-C8-C9 -131°; C10-C11-N12-H26 28°", "relative_energy_kj_per_mol": 0.56}
{"conformer": "5", "shape": "C1-P2-C4-C5 -171°; C4-C5-C6-N7 -172°; C6-N7-C8-C9 -131°; C10-C11-N12-H26 27°", "relative_energy_kj_per_mol": 1.22}

### CP(C)/C=C\C=N\c1ccc(N)cc1

{"conformer": "1", "shape": "C1-P2-C4-C5 -128°; C4-C5-C6-N7 -179°; C6-N7-C8-C9 151°; C10-C11-N12-H26 27°", "relative_energy_kj_per_mol": 0.00}
{"conformer": "2", "shape": "C1-P2-C4-C5 -130°; C4-C5-C6-N7 178°; C6-N7-C8-C9 -151°; C10-C11-N12-H26 27°", "relative_energy_kj_per_mol": 0.13}

### CP(C)/N=C/C=C/C(C)(C)C

{"conformer": "1", "shape": "C1-P2-N4-C5 131°; N4-C5-C6-C7 180°; C6-C7-C8-C9 0°", "relative_energy_kj_per_mol": 0.00}
{"conformer": "2", "shape": "C1-P2-N4-C5 129°; N4-C5-C6-C7 1°; C6-C7-C8-C9 -121°", "relative_energy_kj_per_mol": 10.76}
{"conformer": "3", "shape": "C1-P2-N4-C5 -51°; N4-C5-C6-C7 180°; C6-C7-C8-C9 121°", "relative_energy_kj_per_mol": 23.14}

### CP(C)/N=C\C=C/C(C)(C)C

{"conformer": "1", "shape": "C1-P2-N4-C5 -173°; N4-C5-C6-C7 168°; C6-C7-C8-C9 -54°", "relative_energy_kj_per_mol": 0.00}
{"conformer": "2", "shape": "C1-P2-N4-C5 -172°; N4-C5-C6-C7 160°; C6-C7-C8-C9 -115°", "relative_energy_kj_per_mol": 0.98}
{"conformer": "3", "shape": "C1-P2-N4-C5 171°; N4-C5-C6-C7 -163°; C6-C7-C8-C9 0°", "relative_energy_kj_per_mol": 0.99}

### CP(C)/N=C\C=C\C(C)(C)C

{"conformer": "1", "shape": "C1-P2-N4-C5 176°; N4-C5-C6-C7 -176°; C6-C7-C8-C9 -122°", "relative_energy_kj_per_mol": 0.00}
{"conformer": "2", "shape": "C1-P2-N4-C5 -124°; N4-C5-C6-C7 180°; C6-C7-C8-C9 -121°", "relative_energy_kj_per_mol": 3.24}
{"conformer": "3", "shape": "C1-P2-N4-C5 58°; N4-C5-C6-C7 26°; C6-C7-C8-C9 -120°", "relative_energy_kj_per_mol": 13.61}

### CP(C)/N=C/C=C/C1CCC1

{"conformer": "1", "shape": "C1-P2-N4-C5 -132°; N4-C5-C6-C7 180°; C6-C7-C8-C9 -128°", "relative_energy_kj_per_mol": 0.00}
{"conformer": "2", "shape": "C1-P2-N4-C5 125°; N4-C5-C6-C7 179°; C6-C7-C8-C9 -130°", "relative_energy_kj_per_mol": 0.05}
{"conformer": "3", "shape": "C1-P2-N4-C5 142°; N4-C5-C6-C7 -179°; C6-C7-C8-C9 -130°", "relative_energy_kj_per_mol": 4.05}
{"conformer": "4", "shape": "C1-P2-N4-C5 -129°; N4-C5-C6-C7 -180°; C6-C7-C8-C9 -53°", "relative_energy_kj_per_mol": 7.41}
{"conformer": "5", "shape": "C1-P2-N4-C5 122°; N4-C5-C6-C7 -1°; C6-C7-C8-C9 -130°", "relative_energy_kj_per_mol": 10.58}